Electron affinities of radicals (calculated, isolated molecules, 298.15 K, ±0.6 kcal/mol):

radical,anion,electron affinity (kcal/mol)
[NH]c1ccc(CC(=S)CCO)cc1,[NH-]c1ccc(CC(=S)CCO)cc1,49.0
Nc1ccc(CC(=S)CC[O])cc1,Nc1ccc(CC(=S)CC[O-])cc1,61.3